# Computed reaction thermochemistry (isolated molecules, 298.15 K, ±0.9 kcal/mol)

| reaction | type | heat of reaction (kcal/mol) | ΔG (kcal/mol) |
| --- | --- | --- | --- |
| COC(O)(CC(F)(F)F)c1ccc(C)cc1 + C ⇌ CCC(O)(OC)c1ccc(C)cc1 + FC(F)F | exchange of groups with methane | 6.8 | 4.6 |
| COC(O)(CC(F)(F)F)c1ccc(C)cc1 + C ⇌ CCC(F)(F)F + COC(O)c1ccc(C)cc1 | exchange of groups with methane | 4.0 | 0.8 |
| COC(O)(CC(F)(F)F)c1ccc(C)cc1 + ClCl ⇌ Cc1ccc(C(O)(CC(F)(F)F)OCCl)cc1 + Cl | chlorination of a saturated carbon | -29.5 | -28.7 |
| COC(O)(CC(F)(F)F)c1ccc(C)cc1 + ClCl ⇌ COC(O)(CC(F)(F)F)c1ccc(CCl)cc1 + Cl | chlorination of a saturated carbon | -27.0 | -25.8 |